Calculated electron affinities of radicals (gas phase, 298.15 K, machine-learned potential, ±0.5 kcal/mol)

radical,anion,electron affinity (kcal/mol)
CN(C)C(=O)[CH]c1ccncc1,CN(C)C(=O)[CH-]c1ccncc1,52.6
CCc1ccc(C[O])[nH]1,CCc1ccc(C[O-])[nH]1,53.3
CCC1=CC=C(CO)[N]1,CCc1ccc(CO)[n-]1,54.0
CS(=O)(=O)Oc1ccc(C[O])o1,CS(=O)(=O)Oc1ccc(C[O-])o1,59.7
[CH2]S(=O)(=O)Oc1ccc(CO)o1,[CH2-]S(=O)(=O)Oc1ccc(CO)o1,68.2